# Computed vibrations (gas phase, harmonic)

## C#C[C@H](O)C[C@]1(C(=C)C#N)[C@](OC)([N+](=O)[O-])C[C@H](C)[C@]1(O)Br, C14H17BrN2O5

Vibrational wavenumbers, cm⁻¹: 28, 38, 50, 61, 82, 94, 108, 121, 130, 138, 153, 156, 173, 190, 200, 218, 221, 234, 250, 255, 264, 283, 296, 317, 322, 344, 357, 364, 394, 403, 417, 457, 484, 492, 531, 560, 577, 580, 596, 644, 650, 655, 671, 726, 729, 744, 814, 826, 858, 885, 901, 928, 939, 961, 970, 979, 1016, 1026, 1061, 1092, 1114, 1122, 1149, 1158, 1169, 1180, 1199, 1222, 1246, 1264, 1275, 1290, 1314, 1329, 1343, 1354, 1360, 1376, 1386, 1408, 1426, 1437, 1456, 1483, 1496, 1499, 1501, 1506, 1508, 1522, 1611, 1664, 2172, 2275, 3037, 3039, 3058, 3060, 3092, 3099, 3106, 3116, 3140, 3149, 3154, 3164, 3180, 3295, 3461, 3799, 3835
Zero-point energy: 787 kJ/mol
Entropy at 298.15 K (vibrations below 60 cm^-1 counted as 60): 667.5 J/(mol K)
Rotational constants (GHz): 0.301, 0.238, 0.218

## CC(=O)N[C@H]1CC[C@H]1c1ccc(Cl)cc1, C12H14ClNO

Vibrational wavenumbers, cm⁻¹: 30, 49, 61, 72, 90, 99, 163, 177, 212, 291, 324, 329, 364, 401, 418, 448, 461, 492, 565, 590, 625, 639, 679, 695, 744, 784, 797, 840, 850, 911, 946, 952, 966, 978, 988, 1007, 1016, 1034, 1059, 1064, 1112, 1122, 1130, 1170, 1202, 1207, 1229, 1244, 1256, 1268, 1283, 1292, 1312, 1331, 1366, 1390, 1407, 1439, 1478, 1489, 1494, 1509, 1532, 1539, 1617, 1645, 1745, 3052, 3056, 3078, 3096, 3106, 3124, 3130, 3136, 3159, 3183, 3188, 3208, 3211, 3632
Zero-point energy: 624 kJ/mol
Entropy at 298.15 K (vibrations below 60 cm^-1 counted as 60): 505.0 J/(mol K)
Rotational constants (GHz): 0.814, 0.357, 0.283

## CN(c1cccc2nc[nH]c12)[C@H]1CN[C@H]2Sc3[nH]cnc3[C@@H]2C1, C16H18N6S

Vibrational wavenumbers, cm⁻¹: 32, 42, 61, 79, 94, 137, 166, 184, 208, 220, 232, 253, 264, 288, 336, 365, 373, 384, 392, 440, 453, 467, 487, 503, 506, 540, 543, 569, 605, 626, 641, 651, 673, 684, 705, 728, 755, 791, 795, 806, 819, 843, 862, 881, 886, 906, 934, 942, 959, 966, 974, 989, 1013, 1027, 1047, 1069, 1092, 1105, 1112, 1132, 1137, 1141, 1154, 1161, 1182, 1201, 1223, 1234, 1241, 1260, 1276, 1285, 1304, 1308, 1319, 1329, 1342, 1348, 1362, 1377, 1381, 1388, 1405, 1418, 1450, 1452, 1462, 1465, 1474, 1493, 1506, 1512, 1516, 1525, 1528, 1539, 1567, 1638, 1669, 2936, 2952, 2966, 2984, 3013, 3048, 3090, 3108, 3123, 3142, 3181, 3195, 3212, 3247, 3266, 3490, 3495, 3681
Zero-point energy: 881 kJ/mol
Entropy at 298.15 K (vibrations below 60 cm^-1 counted as 60): 566.2 J/(mol K)
Rotational constants (GHz): 0.580, 0.144, 0.125

## CN(c1cccc2nc[nH]c12)[C@H]1CN[C@@H]2Sc3[nH]cnc3[C@H]2C1, C16H18N6S

Vibrational wavenumbers, cm⁻¹: 18, 35, 38, 88, 91, 133, 160, 181, 203, 216, 220, 251, 265, 271, 290, 315, 347, 378, 393, 411, 453, 456, 464, 485, 495, 505, 525, 539, 570, 574, 624, 642, 654, 679, 683, 713, 751, 768, 795, 806, 816, 846, 857, 871, 894, 896, 925, 935, 950, 963, 973, 975, 1031, 1041, 1067, 1073, 1094, 1102, 1116, 1124, 1135, 1145, 1160, 1163, 1186, 1196, 1226, 1234, 1234, 1258, 1275, 1288, 1294, 1317, 1328, 1331, 1337, 1354, 1366, 1371, 1385, 1390, 1406, 1422, 1440, 1454, 1459, 1462, 1478, 1493, 1497, 1505, 1516, 1530, 1531, 1542, 1565, 1639, 1665, 2956, 2993, 3028, 3034, 3040, 3049, 3088, 3096, 3104, 3140, 3187, 3205, 3216, 3252, 3265, 3492, 3669, 3677
Zero-point energy: 880 kJ/mol
Entropy at 298.15 K (vibrations below 60 cm^-1 counted as 60): 574.7 J/(mol K)
Rotational constants (GHz): 0.552, 0.120, 0.113

## CN(c1cccc2nc[nH]c12)[C@H]1CN[C@@H]2Sc3[nH]cnc3[C@@H]2C1, C16H18N6S

Vibrational wavenumbers, cm⁻¹: 28, 46, 58, 80, 103, 148, 174, 185, 200, 224, 240, 250, 261, 276, 310, 316, 324, 364, 399, 408, 449, 486, 502, 510, 524, 554, 564, 576, 582, 620, 628, 650, 654, 680, 689, 702, 739, 748, 782, 794, 796, 806, 856, 872, 884, 890, 903, 942, 948, 955, 967, 969, 1006, 1042, 1060, 1073, 1078, 1105, 1114, 1134, 1141, 1149, 1155, 1161, 1192, 1198, 1229, 1234, 1246, 1252, 1263, 1291, 1296, 1312, 1326, 1331, 1336, 1340, 1359, 1371, 1388, 1395, 1405, 1435, 1452, 1458, 1463, 1468, 1487, 1496, 1498, 1506, 1514, 1529, 1536, 1543, 1585, 1636, 1657, 2979, 3011, 3031, 3036, 3071, 3076, 3085, 3089, 3097, 3130, 3186, 3208, 3216, 3246, 3265, 3508, 3554, 3673
Zero-point energy: 881 kJ/mol
Entropy at 298.15 K (vibrations below 60 cm^-1 counted as 60): 567.8 J/(mol K)
Rotational constants (GHz): 0.434, 0.186, 0.147

## C=C[C@H](CC)N/C=C\C(F)(F)F, C8H12F3N

Vibrational wavenumbers, cm⁻¹: 11, 36, 60, 81, 108, 125, 221, 226, 264, 285, 307, 328, 379, 467, 510, 524, 558, 584, 603, 657, 685, 718, 761, 784, 848, 892, 935, 949, 984, 1017, 1021, 1053, 1094, 1102, 1128, 1157, 1203, 1221, 1281, 1294, 1296, 1321, 1343, 1375, 1383, 1423, 1454, 1458, 1490, 1508, 1516, 1529, 1691, 1722, 3023, 3042, 3046, 3088, 3115, 3126, 3141, 3156, 3173, 3237, 3244, 3630
Zero-point energy: 508 kJ/mol
Entropy at 298.15 K (vibrations below 60 cm^-1 counted as 60): 474.1 J/(mol K)
Rotational constants (GHz): 1.601, 0.476, 0.445